Fish of single atoms of Be and O, Be7O8, computed:

Start (Å):
O (3.99, -0.03, 0.03); Be (2.69, 0.54, -0.01); O (1.41, 1.19, 0.09); Be (0.31, 1.99, -0.03); O (-0.91, 1.28, 0.05); Be (-1.92, 0.28, 0.06); O (-3.09, -0.60, -0.09); Be (-4.06, -1.30, -0.03); O (-3.97, 0.07, 0.08); Be (-4.01, 1.38, -0.01); O (-3.03, 0.72, -0.04); Be (-0.98, -1.22, -0.01); O (0.21, -1.90, 0.01); Be (1.61, -1.23, -0.01); O (2.69, -0.69, 0.07)

Relaxed: Be7O8
Energy released: 52.2 eV, ±2%

Relaxed positions (Å):
O (2.89, -1.38, -0.71); Be (2.87, -0.05, 0.14); O (2.26, 1.26, 0.16); Be (0.85, 1.34, 0.11); O (-0.54, 0.96, 0.04); Be (-2.08, 1.14, 0.01); O (-2.41, -0.49, -0.10); Be (-3.85, -0.56, -0.14); O (-5.06, 0.22, -0.11); Be (-4.41, 1.52, -0.02); O (-3.14, 2.16, 0.05); Be (-0.87, -0.65, -0.06); O (0.12, -1.72, -0.09); Be (1.52, -1.84, -0.01); O (2.80, -1.45, 0.88)

Spring of single atoms of C, H and S, C8H8S9:

Start (Å):
S (2.20, 0.05, -0.10); H (1.61, 1.35, 0.38); C (0.46, 1.94, 0.53); S (-0.72, 1.92, 0.89); H (-1.75, 1.15, 1.20); C (-2.03, -0.11, 1.41); S (-1.41, -1.47, 1.68); H (-0.35, -2.02, 1.95); C (1.01, -1.87, 2.29); S (1.87, -0.92, 2.57); H (2.10, 0.41, 2.96); C (1.44, 1.58, 3.17); S (0.34, 2.08, 3.33); H (-1.06, 1.80, 3.79); C (-2.05, 0.79, 4.14); S (-1.95, -0.56, 4.32); H (-1.41, -1.70, 4.47); C (-0.07, -2.03, 4.82); S (1.23, -1.62, 5.32); H (2.10, -0.61, 5.37); C (1.96, 0.77, 5.69); S (1.18, 1.87, 6.05); H (-0.22, 2.12, 6.21); C (-1.41, 1.54, 6.54); S (-2.05, 0.46, 6.74)

Relaxed: C2H2S2, CH2S2, 2 CH2S and 3 CS
Energy released: 4337 kJ/mol, ±2%

Relaxed positions (Å):
S (3.06, -1.14, -0.80); H (2.39, -0.00, -1.05); C (0.59, 1.54, -0.00); S (-0.42, 2.42, 0.74); H (-1.05, -1.28, 1.36); C (-2.03, -1.74, 1.53); S (-2.22, -2.21, 3.07); H (2.81, -3.44, 1.75); C (2.05, -2.68, 1.88); S (1.81, -1.45, 0.94); H (1.52, 0.80, 2.81); C (1.41, 1.15, 3.83); S (0.73, 2.58, 4.16); H (-2.02, 3.28, 5.40); C (-2.90, 2.19, 3.18); S (-3.66, 1.10, 3.95); H (0.14, -1.72, 3.50); C (-0.80, -1.73, 4.06); S (-0.95, -1.29, 5.60); H (1.78, 0.49, 4.61); C (2.32, 0.23, 7.08); S (1.48, 1.39, 7.65); H (-0.99, 3.68, 6.88); C (-1.72, 3.02, 6.41); S (-2.30, 1.73, 7.17)

Heated to 2200 K, 1.5 ps at each temperature: C3H4S3, CH2S, H2S and 4 CS